Computed geometry (gas phase, Å, at the energy minimum)

**CSc1ccc(NC(C)=O)nc1, C8H10N2OS**

Rotational constants (GHz): 2.814, 0.341, 0.319

22
CSc1ccc(NC(C)=O)nc1
H 1.0644 -1.9123 4.6660
H -1.9645 -0.8993 -1.6845
C -0.1482 1.8126 -0.8521
H 0.3809 1.0132 -4.1998
H -0.9484 -1.6641 0.4716
C -0.6656 0.7439 -4.3147
N 0.3842 1.4230 0.3060
S -1.6868 1.6360 -3.1187
H -0.7918 -0.3298 -4.2019
C -0.9958 1.0173 -1.6166
H 1.5666 -0.2301 4.3778
H 1.2513 0.6728 2.3206
H 2.5044 -1.5697 3.7062
H 0.1059 2.8093 -1.1888
C 1.4986 -1.2265 3.9462
O 0.0349 -2.2409 2.3511
H -1.0101 1.0432 -5.3020
N 0.7040 -0.0938 1.9653
C 0.6623 -1.2580 2.6909
C -1.2953 -0.2553 -1.1302
C -0.7435 -0.6900 0.0623
C 0.0925 0.1985 0.7451

**Cc1ccc([C@H]2C(=O)OC[C@@H]2[C@H]2CO2)cc1, C13H14O3**

Rotational constants (GHz): 0.862, 0.369, 0.295

30
Cc1ccc([C@H]2C(=O)OC[C@@H]2[C@H]2CO2)cc1
H -0.7063 -3.6974 -2.0129
H 1.8350 1.4027 -0.3107
H 1.5143 -0.6792 -1.2949
H 1.2928 3.1068 1.3790
C 0.7386 -1.0613 -0.6233
C 1.0747 1.1972 0.4326
C -0.7718 -0.7730 -2.6940
C -0.4200 -1.5790 -1.4762
C 1.3014 -2.3483 -0.0232
O 2.0080 -2.4653 0.9310
C 0.7708 2.1587 1.3903
H -0.0550 1.1885 -1.9966
C -0.1946 1.9186 2.3648
C -0.5449 -0.2755 1.3975
H -1.5770 -1.1881 -3.2934
H -1.3120 -1.6762 -0.8529
C -0.8457 0.6846 2.3535
C 0.0853 -2.9699 -1.8579
H 0.7181 -2.9201 -2.7452
H 0.1379 2.8010 4.2920
H -0.3321 3.9518 3.0470
O 0.8768 -3.4136 -0.7492
C -0.5172 0.6592 -2.8184
H -1.0562 -1.2297 1.4262
O 0.3259 -0.2984 -3.4753
H -1.5348 2.8687 3.7513
C 0.4156 -0.0281 0.4175
H -1.5944 0.4721 3.1056
C -0.5008 2.9431 3.4196
H -1.1324 1.2500 -3.4841

**Cc1ccc([C@H]2C(=O)OC[C@@H]2[C@@H]2CO2)cc1, C13H14O3**

Rotational constants (GHz): 0.777, 0.381, 0.284

30
Cc1ccc([C@H]2C(=O)OC[C@@H]2[C@@H]2CO2)cc1
C -2.3873 0.4452 -3.7531
C 1.5801 1.2493 1.8492
C -0.2327 -1.1749 -1.0732
H 1.3899 3.2590 0.9603
C -0.5920 -0.4620 0.0700
C 2.0646 -1.1215 2.5998
H 1.0815 1.5477 2.7680
C 1.7569 2.2536 0.8044
C 0.2434 -2.2118 1.7278
H 0.4849 -1.9823 -1.0022
C 0.0713 -0.7349 1.3868
C -0.8019 -0.8715 -2.3021
O 1.4021 -2.3820 2.4131
H -3.2795 -0.1656 -3.8957
O -0.4866 -3.1202 1.4699
H -0.5375 -0.3129 2.1950
C 1.5023 -0.2066 1.5183
H 3.1331 -1.2914 2.5169
H 1.8396 1.9256 -0.2240
H -2.8321 1.6532 -1.3543
H 1.8328 -0.7489 3.5998
H -1.8266 1.1191 0.8276
C -2.1014 0.8578 -1.2830
O 2.8485 1.8735 1.6507
H -0.5129 -1.4390 -3.1773
C -1.7461 0.1483 -2.4275
H -1.7067 0.2313 -4.5752
C -1.5329 0.5559 -0.0496
H -2.6875 1.4894 -3.8200
H 2.0324 -0.3836 0.5797